Bond dissociation enthalpies of CC(=O)Oc1csc(Br)n1, calculated (gas phase, 298.15 K, ±0.5 kcal/mol)

bond	radicals formed	bond dissociation enthalpy (kcal/mol)
C-C	methyl radical, [CH3] + O=[C]Oc1csc(Br)n1	95.2
C-O	acetyl radical, C[C]=O + [O]c1csc(Br)n1	71.2
C-O	CC([O])=O + Brc1n[c]cs1	102.2
C-Br	CC(=O)Oc1cs[c]n1 + bromine atom, [Br]	78.8
C-H	[CH2]C(=O)Oc1csc(Br)n1 + hydrogen atom, [H]	98.2
C-H	CC(=O)Oc1[c]sc(Br)n1 + hydrogen atom, [H]	118.5